Bond dissociation enthalpies (calculated, gas phase, 298.15 K, some bonds left out, machine-learned potential, ±0.02 eV):

CCOC1CCCCC1

bond: radicals formed; bond dissociation enthalpy (eV)
- C-O: ethyl radical, [CH2]C + [O]C1CCCCC1; 3.707
- C-C: methyl radical, [CH3] + [CH2]OC1CCCCC1; 3.751
- C-O: CC[O] + [CH]1CCCCC1; 3.765
- C-H: C[CH]OC1CCCCC1 + hydrogen atom, [H]; 4.076
- C-H: CCO[C]1CCCCC1 + hydrogen atom, [H]; 4.122
- C-H: CCOC1C[CH]CCC1 + hydrogen atom, [H]; 4.285
- C-H: CCOC1CC[CH]CC1 + hydrogen atom, [H]; 4.300
- C-H: CCOC1[CH]CCCC1 + hydrogen atom, [H]; 4.315
- C-H: [CH2]COC1CCCCC1 + hydrogen atom, [H]; 4.442

CCOC1CCCN1

- C-O: CC[O] + [CH]1CCCN1; 3.631
- C-O: ethyl radical, [CH2]C + [O]C1CCCN1; 3.652
- C-C: methyl radical, [CH3] + [CH2]OC1CCCN1; 3.720
- C-H: CCOC1CC[CH]N1 + hydrogen atom, [H]; 3.965
- C-H: CCO[C]1CCCN1 + hydrogen atom, [H]; 4.067
- C-H: C[CH]OC1CCCN1 + hydrogen atom, [H]; 4.081
- N-H: CCOC1CCC[N]1 + hydrogen atom, [H]; 4.114
- C-H: CCOC1C[CH]CN1 + hydrogen atom, [H]; 4.232
- C-H: CCOC1[CH]CCN1 + hydrogen atom, [H]; 4.265
- C-H: [CH2]COC1CCCN1 + hydrogen atom, [H]; 4.412

CCOC1CCCO1

- C-O: ethyl radical, [CH2]C + [O]C1CCCO1; 3.741
- C-C: methyl radical, [CH3] + [CH2]OC1CCCO1; 3.809
- C-O: CC[O] + [CH]1CCCO1; 3.899
- C-H: CCOC1CC[CH]O1 + hydrogen atom, [H]; 4.104
- C-H: C[CH]OC1CCCO1 + hydrogen atom, [H]; 4.143
- C-H: CCO[C]1CCCO1 + hydrogen atom, [H]; 4.191
- C-H: CCOC1C[CH]CO1 + hydrogen atom, [H]; 4.262
- C-H: CCOC1[CH]CCO1 + hydrogen atom, [H]; 4.326
- C-H: [CH2]COC1CCCO1 + hydrogen atom, [H]; 4.441

CCOC1CCCSC1

- C-O: ethyl radical, [CH2]C + [O]C1CCCSC1; 3.713
- C-O: CC[O] + [CH]1CCCSC1; 3.732
- C-C: methyl radical, [CH3] + [CH2]OC1CCCSC1; 3.750
- C-H: CCOC1[CH]SCCC1 + hydrogen atom, [H]; 4.065
- C-H: CCO[C]1CCCSC1 + hydrogen atom, [H]; 4.076
- C-H: C[CH]OC1CCCSC1 + hydrogen atom, [H]; 4.081
- C-H: CCOC1C[CH]CSC1 + hydrogen atom, [H]; 4.251
- C-H: CCOC1[CH]CCSC1 + hydrogen atom, [H]; 4.331
- C-H: [CH2]COC1CCCSC1 + hydrogen atom, [H]; 4.446

CCOC1CCNC1

- C-O: ethyl radical, [CH2]C + [O]C1CCNC1; 3.634
- C-O: CC[O] + [CH]1CCNC1; 3.707
- C-C: methyl radical, [CH3] + [CH2]OC1CCNC1; 3.763
- C-H: CCOC1[CH]NCC1 + hydrogen atom, [H]; 3.985
- C-H: CCOC1C[CH]NC1 + hydrogen atom, [H]; 4.018
- N-H: CCOC1CC[N]C1 + hydrogen atom, [H]; 4.039
- C-H: C[CH]OC1CCNC1 + hydrogen atom, [H]; 4.084
- C-H: CCO[C]1CCNC1 + hydrogen atom, [H]; 4.167
- C-H: CCOC1[CH]CNC1 + hydrogen atom, [H]; 4.260
- C-H: [CH2]COC1CCNC1 + hydrogen atom, [H]; 4.444

CCOC1CCOCC1

- C-O: ethyl radical, [CH2]C + [O]C1CCOCC1; 3.729
- C-C: methyl radical, [CH3] + [CH2]OC1CCOCC1; 3.758
- C-O: CC[O] + [CH]1CCOCC1; 3.761
- C-H: C[CH]OC1CCOCC1 + hydrogen atom, [H]; 4.089
- C-H: CCO[C]1CCOCC1 + hydrogen atom, [H]; 4.120
- C-H: CCOC1C[CH]OCC1 + hydrogen atom, [H]; 4.157
- C-H: CCOC1[CH]COCC1 + hydrogen atom, [H]; 4.389
- C-H: [CH2]COC1CCOCC1 + hydrogen atom, [H]; 4.444

CCOC1CCS1

- C-O: CC[O] + [CH]1CCS1; 3.655
- C-C: methyl radical, [CH3] + [CH2]OC1CCS1; 3.844
- C-H: CCO[C]1CCS1 + hydrogen atom, [H]; 4.016
- C-H: CCOC1C[CH]S1 + hydrogen atom, [H]; 4.080
- C-H: C[CH]OC1CCS1 + hydrogen atom, [H]; 4.165
- C-H: CCOC1[CH]CS1 + hydrogen atom, [H]; 4.359
- C-H: [CH2]COC1CCS1 + hydrogen atom, [H]; 4.450

CCOC1CCSCN1

- C-O: CC[O] + [CH]1CCSCN1; 3.754
- C-O: ethyl radical, [CH2]C + [O]C1CCSCN1; 3.759
- C-C: methyl radical, [CH3] + [CH2]OC1CCSCN1; 3.822
- C-H: CCOC1CCS[CH]N1 + hydrogen atom, [H]; 4.028
- C-H: CCOC1C[CH]SCN1 + hydrogen atom, [H]; 4.037
- C-H: CCO[C]1CCSCN1 + hydrogen atom, [H]; 4.113
- C-H: C[CH]OC1CCSCN1 + hydrogen atom, [H]; 4.153
- N-H: CCOC1CCSC[N]1 + hydrogen atom, [H]; 4.164
- C-H: CCOC1[CH]CSCN1 + hydrogen atom, [H]; 4.330
- C-H: [CH2]COC1CCSCN1 + hydrogen atom, [H]; 4.442